## Calculated geometry (isolated molecules, Å, at the energy minimum)

41
C14H21N3O2S
C 0.68 2.06 -3.85
C -0.83 0.52 1.53
C -2.71 -0.54 2.62
N 1.73 2.27 -1.66
H 1.02 3.51 -0.18
O -0.95 2.67 0.55
C -1.94 -1.68 2.87
C -0.60 -1.72 2.43
C -2.16 0.54 1.96
N -2.47 -2.79 3.51
H -0.29 1.97 -4.36
H 2.08 0.19 -1.53
S 0.40 -3.14 2.74
H 2.61 2.74 0.14
N -3.61 -2.67 4.32
O 1.01 1.56 0.52
H 3.48 0.06 -3.54
C 2.57 1.10 -1.90
H 0.23 -5.23 1.65
C 1.56 0.86 -4.17
H 1.04 -0.06 -3.90
H -1.77 -3.39 3.92
H -4.44 -2.69 3.74
H -1.35 -4.42 1.66
H -0.08 -3.91 0.51
C -0.28 -4.28 1.51
H -3.60 -1.79 4.83
C 1.62 2.62 -0.29
H 0.97 -0.66 1.44
H -3.74 -0.50 2.94
C 2.86 0.95 -3.38
C 0.45 2.17 -2.35
C -0.06 -0.62 1.77
H 1.15 2.98 -4.21
H 3.50 1.23 -1.33
H -0.12 1.30 -2.01
C -0.29 1.70 0.82
H -2.75 1.43 1.76
H 1.77 0.81 -5.24
H 3.44 1.82 -3.72
H -0.13 3.06 -2.11
SMILES: CSc1cc(C(=O)OCN2CCCCC2)ccc1NN

25
C11H11O2P
C -1.20 0.03 1.05
H 0.14 -3.54 0.44
H -2.91 2.34 2.39
O -2.67 1.41 2.28
O -1.34 2.40 0.78
H -1.12 -3.03 2.52
P -0.29 1.03 -1.46
C -1.72 1.39 1.33
H 0.52 -1.80 -1.22
H 1.50 2.63 -1.65
H -1.98 -0.74 2.89
C 2.31 1.12 -0.45
H 0.86 2.58 -0.01
C 1.20 1.96 -0.84
C -0.49 -0.24 -0.14
C 3.20 0.36 -0.14
C -0.03 -1.54 -0.33
H -0.14 -0.70 -3.17
H 4.00 -0.28 0.15
C -0.94 -2.26 1.78
C 0.54 0.06 -2.78
H 1.48 -0.40 -2.47
C -1.43 -0.98 1.99
C -0.24 -2.54 0.62
H 0.75 0.76 -3.59
SMILES: C#CC[P@@](C)c1ccccc1C(=O)O

17
C5H8BrN3
H -0.93 2.30 -0.04
Br 1.92 2.61 -0.01
H -1.60 0.32 -1.36
H -2.37 0.27 0.24
C -0.49 1.33 0.19
H 0.94 -2.17 -0.42
N -1.01 -1.99 2.26
N 0.77 1.20 -0.54
C 1.42 -0.07 -0.19
C 0.51 -1.20 -0.67
H 0.39 -1.14 -1.75
N -0.82 -1.10 -0.07
H 1.58 -0.16 0.89
H 2.38 -0.12 -0.70
H -0.35 1.26 1.27
C -0.91 -1.56 1.19
C -1.42 0.22 -0.29
SMILES: N#CN1CCN(Br)CC1

39
C14H16N6O2S
H -0.60 1.07 4.63
H -0.22 -2.57 0.51
C -2.52 -1.24 -3.12
H -2.76 -0.98 1.28
C -2.62 -1.85 -1.88
H -1.87 2.66 -2.75
H -2.75 -2.62 0.63
H 1.71 2.49 2.53
C -0.20 -1.22 2.10
N -1.79 0.15 -0.91
C -0.13 0.32 4.00
C 0.39 2.07 -0.40
N 2.33 1.02 1.25
H 0.84 -1.46 2.29
N -2.05 0.00 -3.27
H -0.33 1.93 -3.09
C -1.70 0.63 -2.14
H 0.89 0.04 4.21
C -1.11 2.01 -2.33
H 1.06 0.54 -1.83
H -1.81 0.09 2.77
H 5.12 -0.56 -1.12
S 3.06 -0.92 -0.39
C -2.22 -1.67 0.62
C -0.80 -0.23 2.97
H -2.98 -2.86 -1.78
C 2.11 0.52 0.03
O 2.82 -1.89 0.62
O 2.82 -1.21 -1.77
C -2.23 -1.11 -0.77
N 4.59 -0.38 -0.28
C -0.80 -1.86 1.09
C 1.18 1.00 -0.86
H 5.06 -0.65 0.57
H -2.82 -1.75 -4.02
N 0.60 2.60 0.81
H -1.20 3.22 -0.61
N -0.59 2.62 -1.14
C 1.55 2.05 1.56
SMILES: C=C/C=C\Cc1ccnc(CNc2cc(S(N)(=O)=O)ncn2)n1

25
C7H13NO3S
H -0.80 -1.08 3.60
H -0.79 2.22 0.95
H 2.50 0.54 1.20
H 1.28 -2.34 -2.13
H -2.54 -1.00 3.18
C 2.05 -0.43 0.96
S 2.08 -0.53 -0.85
H -0.45 1.03 -3.46
H 0.84 1.86 0.39
N 0.76 -0.61 1.60
O -1.36 0.11 2.00
C -0.16 0.24 1.40
C -0.71 1.12 -0.85
H -0.71 2.79 -3.59
H 1.73 -2.89 -0.50
H 0.19 -2.01 -0.76
H -1.39 -1.95 2.18
C -1.53 -1.06 2.79
C -0.95 1.89 -3.04
H -2.03 1.72 -3.03
C -0.16 1.45 0.51
O -1.31 0.12 -1.14
H 2.71 -1.21 1.35
O -0.48 2.13 -1.71
C 1.23 -2.10 -1.07
SMILES: COC(=O)C/C(=N\CSC)OC

15
C6H6OS2
C -1.19 1.52 -0.21
H 1.26 -1.18 -2.04
C 0.48 -0.31 0.65
S 1.97 0.14 -0.15
H -2.73 0.11 1.60
S -1.06 -1.51 2.32
C 1.55 -0.15 -1.88
C -0.79 0.36 0.60
H 2.46 0.06 -2.45
H 1.27 -2.00 1.79
C 0.46 -1.34 1.55
H -2.20 1.90 0.02
C -1.71 -0.20 1.45
O -0.51 2.06 -1.06
H 0.77 0.54 -2.20
SMILES: CSc1cscc1C=O